Distorted molecules: calculated positions (Å), displacements from the relaxed shape (Å), forces (eV/Å, ±0.009) and work on the way back, half of force times distance (eV); atoms in the order of the SMILES, hydrogens last

S=C(COc1ccccc1)C1CCC1

{"atoms": ["S", "C", "C", "O", "C", "C", "C", "C", "C", "C", "C", "C", "C", "C", "H", "H", "H", "H", "H", "H", "H", "H", "H", "H", "H", "H", "H", "H"],
 "positions": [[0.972, 0.776, 3.08], [-0.19, 0.502, 1.981], [-0.86, 1.673, 1.292], [-1.594, 1.404, 0.278], [-0.362, 1.336, -1.003], [1.0, 1.53, -0.795], [1.872, 1.439, -1.88], [1.401, 1.158, -3.153], [0.034, 0.968, -3.347], [-0.845, 1.057, -2.282], [-0.711, -0.848, 1.62], [-0.392, -2.079, 2.487], [-0.261, -2.908, 1.192], [-0.033, -1.592, 0.423], [-1.765, 1.903, 1.856], [-0.212, 2.55, 1.313], [1.395, 1.734, 0.189], [2.93, 1.588, -1.713], [2.086, 1.086, -3.985], [-0.348, 0.75, -4.335], [-1.909, 0.913, -2.414], [-1.782, -0.772, 1.416], [0.57, -1.951, 2.979], [-1.138, -2.373, 3.22], [-1.21, -3.367, 0.914], [0.525, -3.658, 1.149], [1.024, -1.335, 0.374], [-0.483, -1.469, -0.559]],
 "displacements": [[0.0, 0.0, 0.0], [0.0, 0.0, 0.0], [0.0, 0.0, 0.0], [-0.285, 0.016, 0.296], [0.0, 0.0, 0.0], [0.0, 0.0, 0.0], [0.0, 0.0, 0.0], [0.0, 0.0, 0.0], [0.0, 0.0, 0.0], [0.0, 0.0, 0.0], [0.0, 0.0, 0.0], [0.0, 0.0, 0.0], [0.0, 0.0, 0.0], [0.0, 0.0, 0.0], [0.0, 0.0, 0.0], [0.0, 0.0, 0.0], [0.0, 0.0, 0.0], [0.0, 0.0, 0.0], [0.0, 0.0, 0.0], [0.0, 0.0, 0.0], [0.0, 0.0, 0.0], [0.0, 0.0, 0.0], [0.0, 0.0, 0.0], [0.0, 0.0, 0.0], [0.0, 0.0, 0.0], [0.0, 0.0, 0.0], [0.0, 0.0, 0.0], [0.0, 0.0, 0.0]],
 "forces": [[0.118, -0.012, 0.049], [0.137, -0.01, 0.069], [0.359, 0.766, 5.437], [2.233, -1.217, -9.603], [-2.154, -0.307, 0.443], [-0.722, 0.064, 0.845], [-0.007, -0.018, -0.104], [-0.138, -0.019, 0.025], [0.176, 0.014, -0.148], [-0.585, 0.075, 0.876], [-0.046, -0.009, 0.047], [0.019, 0.004, -0.02], [-0.012, -0.035, 0.017], [-0.021, 0.03, -0.013], [0.501, 0.564, 2.308], [0.054, 0.106, -0.339], [0.038, 0.02, 0.038], [-0.032, 0.003, 0.047], [-0.011, 0.005, 0.017], [-0.011, 0.006, 0.031], [0.032, -0.011, -0.059], [0.049, -0.006, 0.004], [0.004, -0.008, 0.007], [-0.01, -0.009, 0.006], [0.019, 0.009, -0.002], [-0.006, 0.005, -0.001], [0.011, -0.006, 0.008], [0.001, -0.008, 0.014]],
 "work": [[0.0], [0.0], [0.0], [1.749], [0.0], [0.0], [0.0], [0.0], [0.0], [0.0], [0.0], [0.0], [0.0], [0.0], [0.0], [0.0], [0.0], [0.0], [0.0], [0.0], [0.0], [0.0], [0.0], [0.0], [0.0], [0.0], [0.0], [0.0]]}

Sum of the work: 1.749 eV. Energy above the relaxed shape: 2.328 eV

O=C(O)[C@@H]1CC[C@@H](F)CC1

{"atoms": ["O", "C", "O", "C", "C", "C", "C", "F", "C", "C", "H", "H", "H", "H", "H", "H", "H", "H", "H", "H", "H"],
 "positions": [[1.948, -1.28, -1.213], [0.692, -1.455, -1.104], [0.022, -2.78, -0.974], [-0.322, -0.38, -1.121], [0.338, 1.139, -1.005], [0.884, 1.455, 0.128], [-0.042, 1.128, 1.458], [-0.935, 2.145, 1.36], [-0.619, -0.162, 1.42], [-1.285, -0.439, 0.025], [0.731, -3.355, -1.117], [-1.004, -0.456, -2.094], [-0.371, 1.674, -1.228], [1.101, 1.228, -1.869], [1.293, 2.264, 0.215], [1.884, 0.623, 0.344], [0.611, 1.455, 2.327], [-1.208, -0.265, 2.228], [0.11, -0.972, 1.591], [-1.754, -1.45, 0.088], [-2.114, 0.218, 0.109]],
 "displacements": [[0.09, 0.045, -0.049], [0.029, 0.007, -0.008], [-0.065, -0.096, 0.083], [0.043, -0.025, -0.056], [0.043, 0.118, 0.069], [-0.105, 0.113, -0.12], [-0.107, -0.024, 0.026], [0.023, 0.036, 0.002], [-0.039, 0.057, -0.028], [0.023, 0.062, -0.112], [-0.08, -0.034, -0.012], [-0.051, 0.03, -0.118], [0.111, -0.09, 0.033], [0.086, 0.144, 0.019], [-0.059, -0.105, -0.028], [0.034, -0.064, -0.036], [0.019, 0.11, -0.04], [0.064, 0.017, -0.06], [-0.095, -0.01, -0.025], [-0.005, 0.045, -0.064], [0.003, -0.002, 0.09]],
 "forces": [[-5.273, -1.517, 0.448], [3.149, -1.489, -0.368], [0.517, 4.467, -0.102], [-1.188, 3.107, -1.176], [3.472, -9.184, -8.67], [2.574, -11.088, 10.459], [5.421, 4.211, -1.707], [-2.352, 0.858, 0.333], [1.494, -3.071, -2.775], [-0.578, -2.304, 2.9], [1.744, -1.742, -0.242], [1.85, 0.101, 1.72], [-7.602, 5.768, -2.561], [-1.142, -0.133, 1.086], [3.988, 9.106, 1.022], [-2.477, 2.299, -0.544], [-0.761, -1.181, -0.658], [-2.912, -0.462, 2.407], [0.355, 0.619, -0.115], [0.408, 0.603, -0.075], [-0.687, 1.033, -1.381]],
 "work": [[0.282], [-0.042], [0.235], [0.031], [0.766], [1.389], [0.363], [0.011], [0.078], [0.24], [0.039], [0.147], [0.724], [0.048], [0.61], [0.106], [0.059], [0.169], [0.019], [-0.015], [0.064]]}

Sum of the work: 5.325 eV. Energy above the relaxed shape: 5.147 eV

C=C[C@H](COC)OC/C=C/B(O)O

{"atoms": ["C", "C", "C", "C", "O", "C", "O", "C", "C", "C", "B", "O", "O", "H", "H", "H", "H", "H", "H", "H", "H", "H", "H", "H", "H", "H", "H", "H"],
 "positions": [[-1.928, -1.69, 0.188], [-0.959, -1.679, 1.122], [0.341, -0.964, 0.895], [1.549, -1.98, 1.048], [1.527, -3.02, 0.186], [1.54, -2.795, -1.218], [0.576, -0.041, 1.866], [-0.24, 1.145, 1.844], [-0.001, 2.0, 0.547], [-0.887, 2.363, -0.429], [-0.524, 3.214, -1.638], [-1.428, 3.54, -2.565], [0.778, 3.613, -1.745], [-1.814, -0.977, -0.705], [-2.921, -2.173, 0.383], [-1.009, -2.283, 2.048], [0.387, -0.535, -0.076], [1.525, -2.269, 2.07], [2.438, -1.292, 0.797], [2.504, -2.341, -1.332], [1.687, -3.758, -1.641], [0.643, -2.29, -1.453], [-1.265, 0.782, 1.823], [-0.042, 1.816, 2.669], [1.105, 2.284, 0.409], [-1.937, 1.957, -0.209], [-2.332, 3.216, -2.241], [0.824, 4.05, -2.53]],
 "displacements": [[0.018, -0.072, -0.03], [-0.02, 0.0, 0.034], [-0.024, 0.009, 0.009], [-0.001, -0.056, 0.029], [0.083, 0.056, -0.032], [-0.038, 0.011, -0.059], [-0.019, -0.05, -0.026], [0.016, 0.004, 0.056], [-0.031, 0.049, -0.014], [0.008, 0.04, -0.096], [0.025, 0.034, -0.051], [0.058, -0.033, -0.061], [0.036, 0.06, 0.055], [0.04, 0.064, -0.011], [-0.045, -0.032, -0.003], [0.025, -0.028, 0.046], [0.023, -0.038, 0.024], [-0.073, -0.003, 0.018], [-0.032, 0.081, 0.003], [0.018, -0.113, 0.025], [0.041, 0.006, 0.025], [-0.075, -0.032, 0.1], [0.043, -0.058, 0.019], [0.007, 0.087, -0.013], [0.039, 0.043, -0.003], [-0.018, -0.044, -0.055], [0.039, -0.064, 0.05], [-0.009, -0.024, 0.07]],
 "forces": [[-0.635, 1.122, -0.055], [-0.221, -0.578, -0.575], [0.043, -2.382, 0.186], [0.272, 4.005, -1.815], [-0.754, -2.767, 0.424], [1.442, -0.236, 2.472], [0.806, 2.55, 1.992], [-0.364, -0.132, -2.723], [1.482, -0.121, -0.28], [-0.991, -1.922, 2.972], [1.127, -0.396, 1.026], [-2.946, -0.299, -0.122], [-0.768, -1.705, 2.623], [-0.295, -1.398, 1.258], [1.165, 0.396, -0.48], [-0.155, 0.442, -0.577], [-0.182, 0.486, -1.08], [0.382, -0.687, 0.712], [-0.718, -0.909, 0.811], [0.217, 1.358, -1.087], [-0.633, -0.799, -0.538], [-0.562, 0.686, -1.113], [-0.35, 0.413, 0.304], [0.27, -0.507, 0.489], [-1.723, -0.291, 0.221], [1.246, 0.752, -0.612], [2.037, 0.796, -1.027], [0.806, 2.127, -3.406]],
 "work": [[0.045], [0.008], [0.01], [0.139], [0.116], [0.102], [0.097], [0.079], [0.024], [0.185], [0.019], [0.077], [-0.007], [0.058], [0.032], [0.021], [0.024], [0.007], [0.024], [0.088], [0.022], [0.046], [0.017], [0.024], [0.04], [0.011], [0.011], [0.148]]}

Sum of the work: 1.467 eV. Energy above the relaxed shape: 1.488 eV